## Enthalpies of homolysis of Nc1cc(C2CC2)oc1C1CC1, computed (isolated molecules, 298.15 K, from a machine-learned potential, ±2 kJ/mol)

bond: radicals formed, enthalpy of homolysis (kJ/mol)
C-N: [NH2] + [c]1cc(C2CC2)oc1C1CC1, 445
C-C: Nc1c[c]oc1C1CC1 + [CH]1CC1, 504
C-C: Nc1[c]oc(C2CC2)c1 + [CH]1CC1, 489
N-H: [NH]c1cc(C2CC2)oc1C1CC1 + [H], 348
C-H: Nc1[c]c(C2CC2)oc1C1CC1 + [H], 500
C-H: Nc1cc([C]2CC2)oc1C1CC1 + [H], 396
C-H: Nc1cc(C2[CH]C2)oc1C1CC1 + [H], 455
C-H: Nc1cc(C2CC2)oc1[C]1CC1 + [H], 385
C-H: Nc1cc(C2CC2)oc1C1[CH]C1 + [H], 458